## Computed geometry (isolated molecules, Å, at the energy minimum)

### C=Cc1nncc2nn[nH]c12, C6H5N5

16
C=Cc1nncc2nn[nH]c12 C6H5N5
C -0.5744 -2.2926 1.2173
C -0.9431 -1.7891 0.0360
C -0.4413 -0.5458 -0.5461
N -0.6299 -0.4017 -1.8523
N -0.1917 0.6796 -2.5335
C 0.4363 1.6574 -1.9087
C 0.6470 1.6037 -0.5258
N 1.2099 2.4906 0.3625
N 1.1206 1.9763 1.5410
N 0.5219 0.7631 1.4506
C 0.2020 0.4893 0.1636
H 0.1690 -1.8223 1.8457
H -0.9801 -3.2289 1.5683
H -1.6390 -2.3227 -0.5969
H 0.7603 2.4908 -2.5149
H 0.3326 0.2523 2.2933

Rotational constants (GHz): 1.720, 1.279, 0.737

### C=Cc1nncnc1N(C)C, C7H10N4

21
C=Cc1nncnc1N(C)C C7H10N4
C 2.9546 -1.0596 -0.7554
C 1.8367 -0.3312 -0.7210
C 1.1064 -0.0190 0.5164
N 1.7973 -0.0398 1.6447
N 1.2355 0.3755 2.7870
C 0.0212 0.8908 2.6995
N -0.7699 0.9278 1.6214
C -0.2603 0.3957 0.5201
N -1.0458 0.3303 -0.6036
C -2.3412 0.9855 -0.5319
C -1.0891 -0.9119 -1.3646
H 3.4792 -1.2196 -1.6855
H 3.3601 -1.4931 0.1471
H 1.4344 0.0979 -1.6299
H -0.3778 1.3106 3.6125
H -2.7385 1.0473 -1.5430
H -2.2304 1.9837 -0.1225
H -3.0447 0.4324 0.0964
H -0.1726 -1.4780 -1.2446
H -1.9233 -1.5316 -1.0213
H -1.2319 -0.6937 -2.4218

Rotational constants (GHz): 1.442, 1.170, 0.679

### C=Cc1nncnc1NC(F)F, C6H6F2N4

18
C=Cc1nncnc1NC(F)F C6H6F2N4
C -1.1013 -2.2126 -0.9567
C -1.6500 -0.9931 -0.9503
C -0.9483 0.2836 -0.7696
N -1.5060 1.3172 -1.3842
N -0.9288 2.5219 -1.3381
C 0.1943 2.6256 -0.6488
N 0.7929 1.6686 0.0689
C 0.2146 0.4837 0.0242
N 0.7606 -0.5349 0.7616
C 1.7536 -0.2746 1.7314
F 2.3795 -1.4384 2.0059
F 1.2099 0.1487 2.9021
H -1.7156 -3.0801 -1.1448
H -0.0410 -2.3794 -0.8304
H -2.7053 -0.8768 -1.1596
H 0.6608 3.6003 -0.6482
H 0.1706 -1.3311 0.9476
H 2.4597 0.4715 1.3889

Rotational constants (GHz): 1.400, 0.707, 0.506

### C=Cc1nncnc1NC[C@@]1(F)CCC[C@@H](SC)O1, C12H17FN4OS

36
C=Cc1nncnc1NC[C@@]1(F)CCC[C@@H](SC)O1 C12H17FN4OS
C -3.7207 0.2154 -0.5290
C -3.1913 -0.0540 -1.7275
C -2.2520 -1.1296 -2.0658
N -2.3219 -1.5411 -3.3210
N -1.5607 -2.5593 -3.7461
C -0.7490 -3.1051 -2.8577
N -0.5421 -2.7179 -1.5952
C -1.2840 -1.7007 -1.1803
N -1.0975 -1.2163 0.0711
C 0.0166 -1.6105 0.9022
C 1.1412 -0.5885 0.8583
F 2.0710 -0.9916 1.8178
C 1.8591 -0.4847 -0.4713
C 2.8417 0.6782 -0.4725
C 2.1284 1.9555 -0.0446
C 1.4709 1.7361 1.3034
S 0.5257 3.1781 1.7810
C 0.1459 2.7134 3.4798
O 0.5753 0.6139 1.2673
H -4.4399 1.0139 -0.4261
H -3.5025 -0.3650 0.3557
H -3.5095 0.5169 -2.5903
H -0.1693 -3.9480 -3.2082
H -1.4902 -0.3094 0.2630
H 0.3824 -2.5760 0.5683
H -0.3104 -1.6838 1.9384
H 2.3528 -1.4345 -0.6709
H 1.1044 -0.3347 -1.2453
H 3.6602 0.4675 0.2180
H 3.2764 0.7980 -1.4639
H 2.8240 2.7902 0.0320
H 1.3586 2.2226 -0.7727
H 2.2254 1.5409 2.0698
H 1.0580 2.6188 4.0647
H -0.4122 1.7818 3.5007
H -0.4647 3.5097 3.8971

Rotational constants (GHz): 0.551, 0.214, 0.184

### C=Cc1nnn(C)n1, C4H6N4

14
C=Cc1nnn(C)n1 C4H6N4
C -0.1434 2.4349 -1.8884
C -0.6284 1.2485 -1.5185
C -0.0834 0.4801 -0.4102
N 0.9354 0.8810 0.3873
N 1.1217 -0.0817 1.2531
N 0.2340 -1.0154 0.9650
C 0.1303 -2.2486 1.7107
N -0.5447 -0.7202 -0.0624
H 0.6927 2.8794 -1.3685
H -0.5790 2.9744 -2.7154
H -1.4642 0.7958 -2.0327
H -0.8637 -2.3279 2.1399
H 0.3133 -3.0883 1.0473
H 0.8794 -2.2120 2.4928

Rotational constants (GHz): 7.465, 1.369, 1.166

### C=Cc1nnnc(C(=O)[C@@]23CCC[C@H](N)[C@@]2(C#N)CCN3)c1Cl, C15H17ClN6O

40
C=Cc1nnnc(C(=O)[C@@]23CCC[C@H](N)[C@@]2(C#N)CCN3)c1Cl C15H17ClN6O
C 2.7944 3.8254 -4.4019
C 2.2062 2.6970 -3.9948
C 1.5033 2.5898 -2.7155
N 1.4726 3.6909 -1.9324
N 0.8688 3.6927 -0.7776
N 0.2670 2.6021 -0.3094
C 0.2706 1.4846 -1.0312
C -0.5448 0.3343 -0.4694
O -1.5905 0.0769 -1.0141
C 0.0884 -0.4164 0.7147
C 0.0954 0.4908 1.9385
C -1.3570 0.7512 2.3539
C -2.1508 -0.5368 2.6010
C -2.1068 -1.5446 1.4409
N -2.7107 -2.8367 1.7404
C -0.6408 -1.7449 1.0374
C 0.0579 -2.3528 2.1894
N 0.5945 -2.8549 3.0835
C -0.2633 -2.5874 -0.1845
C 1.2138 -2.1937 -0.3974
N 1.3868 -0.8324 0.1852
C 0.8783 1.4323 -2.2781
Cl 0.8518 -0.0059 -3.2127
H 3.3028 3.8637 -5.3534
H 2.7719 4.7147 -3.7899
H 2.2295 1.8090 -4.6089
H 0.6028 1.4295 1.7302
H 0.6373 -0.0217 2.7372
H -1.8462 1.3463 1.5789
H -1.3665 1.3601 3.2575
H -3.1936 -0.2923 2.8103
H -1.7585 -1.0350 3.4931
H -2.6215 -1.1372 0.5748
H -2.3759 -3.1869 2.6314
H -3.7138 -2.7403 1.8215
H -0.8857 -2.2923 -1.0262
H -0.3907 -3.6519 -0.0124
H 1.8731 -2.8937 0.1145
H 1.4772 -2.1873 -1.4524
H 2.0727 -0.8461 0.9277

Rotational constants (GHz): 0.552, 0.163, 0.148